Computed tautomeric equilibria (isolated molecules, 298.15 K, ±3 kJ/mol)

| tautomer A | tautomer B | ΔH (A to B) (kJ/mol) | ΔG (A to B) (kJ/mol) |
| --- | --- | --- | --- |
| COC(O)=CC=Cc1cccc(CN)c1 | COC(=O)CC=Cc1cccc(CN)c1 | -91.7 | -87.2 |